Computed conformers of COCCSC(=O)CB(O)O (isolated molecules, atoms numbered as in the SMILES, hydrogens last, from a machine-learned potential, ±0.4 kJ/mol)

{"conformer": "1", "shape": "C1-O2-C3-C4 177°; O2-C3-C4-S5 -66°; C3-C4-S5-C6 -85°; C4-S5-C6-O7 1°; S5-C6-C8-B9 135°; hydrogen bond O11-H···O7 1.96 Å", "energy_above_the_lowest_kj_per_mol": 0.00}
{"conformer": "2", "shape": "C1-O2-C3-C4 -179°; O2-C3-C4-S5 -178°; C3-C4-S5-C6 -82°; C4-S5-C6-O7 0°; S5-C6-C8-B9 136°; hydrogen bond O11-H···O7 1.97 Å", "energy_above_the_lowest_kj_per_mol": 0.34}
{"conformer": "3", "shape": "C1-O2-C3-C4 -177°; O2-C3-C4-S5 -178°; C3-C4-S5-C6 -84°; C4-S5-C6-O7 4°; S5-C6-C8-B9 77°", "energy_above_the_lowest_kj_per_mol": 10.69}
{"conformer": "4", "shape": "C1-O2-C3-C4 -178°; O2-C3-C4-S5 -179°; C3-C4-S5-C6 -77°; C4-S5-C6-O7 178°; S5-C6-C8-B9 124°; hydrogen bond O10-H···O7 2.00 Å", "energy_above_the_lowest_kj_per_mol": 19.87}